**Calculated electron affinities of radicals (gas phase, 298.15 K, ±0.5 kcal/mol)**

| radical | anion | electron affinity (kcal/mol) |
| --- | --- | --- |
| [O]C(=O)C1CC(Cl)CO1 | O=C([O-])C1CC(Cl)CO1 | 89.4 |
| O=C(O)[C]1CC(Cl)CO1 | O=C(O)[C-]1CC(Cl)CO1 | 34.3 |
| O=C(O)[C]1CC(O)CO1 | O=C(O)[C-]1CC(O)CO1 | 32.5 |
| [O]C1COC(C(=O)O)C1 | O=C(O)C1CC([O-])CO1 | 62.1 |
| [O]C(=O)C1CC(S)CO1 | O=C([O-])C1CC(S)CO1 | 87.5 |
| O=C(O)[C]1CC(S)CO1 | O=C(O)[C-]1CC(S)CO1 | 32.1 |
| O=C(O)C1CC([S])CO1 | O=C(O)C1CC([S-])CO1 | 64.3 |
| [O]C(=O)C1CC([N+](=O)[O-])CO1 | O=C([O-])C1CC([N+](=O)[O-])CO1 | 94.0 |
| O=C(O)[C]1CC([N+](=O)[O-])CO1 | O=C(O)[C-]1CC([N+](=O)[O-])CO1 | 40.6 |
| [O]C(=O)C1CCOC1 | O=C([O-])C1CCOC1 | 82.7 |
| O=C(O)[C]1CCOC1 | O=C(O)[C-]1CCOC1 | 39.9 |
| [O]C(=O)C1COC(Br)C1 | O=C([O-])C1COC(Br)C1 | 90.1 |
| O=C(O)[C]1COC(Br)C1 | O=C(O)[C-]1COC(Br)C1 | 48.3 |
| [O]C(=O)C1COC(C(=O)O)C1 | O=C([O-])C1COC(C(=O)O)C1 | 93.0 |
| O=C(O)[C]1COC(C(=O)O)C1 | O=C(O)[C-]1COC(C(=O)O)C1 | 53.1 |
| O=C(O)[C]1CC(C(=O)O)CO1 | O=C(O)[C-]1CC(C(=O)O)CO1 | 32.7 |
| [O]C(=O)C1COC(Cl)C1 | O=C([O-])C1COC(Cl)C1 | 88.9 |
| O=C(O)[C]1COC(Cl)C1 | O=C(O)[C-]1COC(Cl)C1 | 46.9 |